## Conformers, computed (isolated molecules, atoms numbered as in the SMILES, hydrogens last, ±0.1 kcal/mol)

### FC/C=C/C=C\C=C/C1CCC1

conformer: shape | energy above the lowest (kcal/mol)
- 1: F1-C2-C3-C4 121°; C3-C4-C5-C6 -180°; C5-C6-C7-C8 179°; C7-C8-C9-C10 -128° | 0.00
- 2: F1-C2-C3-C4 -117°; C3-C4-C5-C6 -173°; C5-C6-C7-C8 53°; C7-C8-C9-C10 -125° | 1.37
- 3: F1-C2-C3-C4 121°; C3-C4-C5-C6 -179°; C5-C6-C7-C8 180°; C7-C8-C9-C10 179° | 1.76
- 4: F1-C2-C3-C4 -1°; C3-C4-C5-C6 -176°; C5-C6-C7-C8 53°; C7-C8-C9-C10 -127° | 1.77
- 5: F1-C2-C3-C4 0°; C3-C4-C5-C6 -180°; C5-C6-C7-C8 -180°; C7-C8-C9-C10 54° | 2.90

### FC/C=C/C=C/C=C/[C@H]1CO1

- 1: F1-C2-C3-C4 121°; C3-C4-C5-C6 -180°; C5-C6-C7-C8 179°; C7-C8-C9-C10 152° | 0.00
- 2: F1-C2-C3-C4 -120°; C3-C4-C5-C6 180°; C5-C6-C7-C8 179°; C7-C8-C9-C10 -69° | 0.55
- 3: F1-C2-C3-C4 123°; C3-C4-C5-C6 -28°; C5-C6-C7-C8 180°; C7-C8-C9-C10 -67° | 3.50
- 4: F1-C2-C3-C4 120°; C3-C4-C5-C6 180°; C5-C6-C7-C8 -28°; C7-C8-C9-C10 -68° | 3.62
- 5: F1-C2-C3-C4 -1°; C3-C4-C5-C6 -30°; C5-C6-C7-C8 179°; C7-C8-C9-C10 -68° | 3.88

### FC/C=C/C=C\C=C/[C@H]1CO1

- 1: F1-C2-C3-C4 120°; C3-C4-C5-C6 180°; C5-C6-C7-C8 -179°; C7-C8-C9-C10 150° | 0.00
- 2: F1-C2-C3-C4 -121°; C3-C4-C5-C6 179°; C5-C6-C7-C8 179°; C7-C8-C9-C10 -75° | 1.22
- 3: F1-C2-C3-C4 -1°; C3-C4-C5-C6 180°; C5-C6-C7-C8 180°; C7-C8-C9-C10 -74° | 1.25
- 4: F1-C2-C3-C4 -121°; C3-C4-C5-C6 175°; C5-C6-C7-C8 -50°; C7-C8-C9-C10 142° | 1.57
- 5: F1-C2-C3-C4 -127°; C3-C4-C5-C6 -176°; C5-C6-C7-C8 51°; C7-C8-C9-C10 166° | 1.61

### FC/C=C/C=C/C=C/c1ccc(C(F)(F)F)cc1

- 1: F1-C2-C3-C4 121°; C3-C4-C5-C6 -179°; C5-C6-C7-C8 -180°; C7-C8-C9-C10 -2°; C11-C12-C13-F14 -160° | 0.00
- 2: F1-C2-C3-C4 124°; C3-C4-C5-C6 -28°; C5-C6-C7-C8 179°; C7-C8-C9-C10 -2°; C11-C12-C13-F14 166° | 2.97
- 3: F1-C2-C3-C4 -121°; C3-C4-C5-C6 179°; C5-C6-C7-C8 -26°; C7-C8-C9-C10 -14°; C11-C12-C13-F14 -106° | 3.33
- 4: F1-C2-C3-C4 122°; C3-C4-C5-C6 -31°; C5-C6-C7-C8 -30°; C7-C8-C9-C10 -13°; C11-C12-C13-F14 30° | 6.18
- 5: F1-C2-C3-C4 -122°; C3-C4-C5-C6 25°; C5-C6-C7-C8 -30°; C7-C8-C9-C10 164°; C11-C12-C13-F14 -162° | 6.68